Computed proton affinities (gas phase, 298.15 K, ±1.9 kJ/mol)

**CC1CCN(CO)CC1**

ion formed: atom; proton affinity (kJ/mol)
CC1CC[NH+](CO)CC1: N; 958

**NC(=O)CC(=O)F**

NC(=[OH+])CC(=O)F: O; 845